# Bond dissociation enthalpy by substituent, computed (isolated molecules, 298.15 K, from a machine-learned potential, ±0.5 kcal/mol)

substituent	molecule	product	bond dissociation enthalpy (kcal/mol)
H	OC(O)CCl	[O]C(O)CCl + [H]	108.1
vinyl	C=CC(O)(O)CCl	C=CC([O])(O)CCl + [H]	109.3
4-nitrophenyl	O=[N+]([O-])c1ccc(C(O)(O)CCl)cc1	[O]C(O)(CCl)c1ccc([N+](=O)[O-])cc1 + [H]	109.9
difluoromethyl	OC(O)(CCl)C(F)F	[O]C(O)(CCl)C(F)F + [H]	111.2
4-pyridyl	OC(O)(CCl)c1ccncc1	[O]C(O)(CCl)c1ccncc1 + [H]	109.7
dimethylamino	CN(C)C(O)(O)CCl	CN(C)C([O])(O)CCl + [H]	103.6

substituent	molecule	product	bond dissociation enthalpy (kcal/mol)
H	O=CCCc1ccco1	[CH2]C=O + [CH2]c1ccco1	68.0
allyl	C=CCC(C=O)Cc1ccco1	C=CC[CH]C=O + [CH2]c1ccco1	65.6
isopropyl	CC(C)C(C=O)Cc1ccco1	CC(C)[CH]C=O + [CH2]c1ccco1	64.1
2-oxopropyl	CC(=O)CC(C=O)Cc1ccco1	CC(=O)C[CH]C=O + [CH2]c1ccco1	66.4
silyl	O=CC([SiH3])Cc1ccco1	O=C[CH][SiH3] + [CH2]c1ccco1	66.7
methylthio	CSC(C=O)Cc1ccco1	CS[CH]C=O + [CH2]c1ccco1	58.0
formyl	O=CC(C=O)Cc1ccco1	O=C[CH]C=O + [CH2]c1ccco1	62.8
2-furyl	O=CC(Cc1ccco1)c1ccco1	O=C[CH]c1ccco1 + [CH2]c1ccco1	52.7

substituent	molecule	product	bond dissociation enthalpy (kcal/mol)
mercapto	CC(C)N1CCN(S)CC1	CC(C)N1C[CH]N(S)CC1 + [H]	94.9
benzyl	CC(C)N1CCN(Cc2ccccc2)CC1	CC(C)N1C[CH]N(Cc2ccccc2)CC1 + [H]	88.3
carbamoyl	CC(C)N1CCN(C(N)=O)CC1	CC(C)N1C[CH]N(C(N)=O)CC1 + [H]	93.3
methylsulfonyl	CC(C)N1CCN(S(C)(=O)=O)CC1	CC(C)N1C[CH]N(S(C)(=O)=O)CC1 + [H]	95.8
nitro	CC(C)N1CCN([N+](=O)[O-])CC1	CC(C)N1C[CH]N([N+](=O)[O-])CC1 + [H]	94.3
acetyl	CC(=O)N1CCN(C(C)C)CC1	CC(=O)N1[CH]CN(C(C)C)CC1 + [H]	93.2
ethyl	CCN1CCN(C(C)C)CC1	CCN1[CH]CN(C(C)C)CC1 + [H]	93.1
isopropyl	CC(C)N1CCN(C(C)C)CC1	CC(C)N1[CH]CN(C(C)C)CC1 + [H]	92.3
carboxy	CC(C)N1CCN(C(=O)O)CC1	CC(C)N1C[CH]N(C(=O)O)CC1 + [H]	94.8
trifluoromethyl	CC(C)N1CCN(C(F)(F)F)CC1	CC(C)N1C[CH]N(C(F)(F)F)CC1 + [H]	96.5
tert-butyl	CC(C)N1CCN(C(C)(C)C)CC1	CC(C)N1C[CH]N(C(C)(C)C)CC1 + [H]	92.1
vinyl	C=CN1CCN(C(C)C)CC1	C=CN1[CH]CN(C(C)C)CC1 + [H]	92.4
acetoxy	CC(=O)ON1CCN(C(C)C)CC1	CC(=O)ON1[CH]CN(C(C)C)CC1 + [H]	96.6
phenyl	CC(C)N1CCN(c2ccccc2)CC1	CC(C)N1C[CH]N(c2ccccc2)CC1 + [H]	85.3
cyclopropyl	CC(C)N1CCN(C2CC2)CC1	CC(C)N1C[CH]N(C2CC2)CC1 + [H]	93.7
methoxycarbonyl	COC(=O)N1CCN(C(C)C)CC1	COC(=O)N1[CH]CN(C(C)C)CC1 + [H]	94.4
fluoro	CC(C)N1CCN(F)CC1	CC(C)N1C[CH]N(F)CC1 + [H]	97.5
cyano	CC(C)N1CCN(C#N)CC1	CC(C)N1C[CH]N(C#N)CC1 + [H]	96.0
acetamido	CC(=O)NN1CCN(C(C)C)CC1	CC(=O)NN1[CH]CN(C(C)C)CC1 + [H]	95.3
methyl	CC(C)N1CCN(C)CC1	CC(C)N1C[CH]N(C)CC1 + [H]	93.2
aminomethyl	CC(C)N1CCN(CN)CC1	CC(C)N1C[CH]N(CN)CC1 + [H]	93.4
hydroxy	CC(C)N1CCN(O)CC1	CC(C)N1C[CH]N(O)CC1 + [H]	96.5
ethynyl	C#CN1CCN(C(C)C)CC1	C#CN1[CH]CN(C(C)C)CC1 + [H]	94.1
formyl	CC(C)N1CCN(C=O)CC1	CC(C)N1C[CH]N(C=O)CC1 + [H]	94.1
hydroxymethyl	CC(C)N1CCN(CO)CC1	CC(C)N1C[CH]N(CO)CC1 + [H]	94.9
H	CC(C)N1CCNCC1	CC(C)N1C[CH]NCC1 + [H]	93.1
dimethylamino	CC(C)N1CCN(N(C)C)CC1	CC(C)N1C[CH]N(N(C)C)CC1 + [H]	87.3
amino	CC(C)N1CCN(N)CC1	CC(C)N1C[CH]N(N)CC1 + [H]	94.0
methoxy	CON1CCN(C(C)C)CC1	CON1[CH]CN(C(C)C)CC1 + [H]	96.3
methylthio	CSN1CCN(C(C)C)CC1	CSN1[CH]CN(C(C)C)CC1 + [H]	94.2